## Bond lengths and angles of N#C[C@H]1CC[C@]1(O)S(N)(=O)=O (calculated, isolated molecules, atoms numbered as in the SMILES, hydrogens last)

{"bond": "N1#C2", "length_angstrom": 1.157}
{"bond": "C2-C3", "length_angstrom": 1.451}
{"bond": "C3-C4", "length_angstrom": 1.552}
{"bond": "C4-C5", "length_angstrom": 1.546}
{"bond": "C5-C6", "length_angstrom": 1.531}
{"bond": "C6-O7", "length_angstrom": 1.388}
{"bond": "C6-S8", "length_angstrom": 1.793}
{"bond": "S8-N9", "length_angstrom": 1.633}
{"bond": "S8=O10", "length_angstrom": 1.429}
{"bond": "S8=O11", "length_angstrom": 1.430}
{"bond": "C6-C3", "length_angstrom": 1.562}

{"angle": "N1-C2-C3", "value_degrees": 177.1}
{"angle": "C2-C3-C4", "value_degrees": 118.7}
{"angle": "C2-C3-C6", "value_degrees": 115.7}
{"angle": "C4-C3-C6", "value_degrees": 87.4}
{"angle": "C3-C4-C5", "value_degrees": 88.8}
{"angle": "C4-C5-C6", "value_degrees": 88.7}
{"angle": "C5-C6-O7", "value_degrees": 110.8}
{"angle": "C5-C6-S8", "value_degrees": 117.8}
{"angle": "C5-C6-C3", "value_degrees": 88.9}
{"angle": "O7-C6-S8", "value_degrees": 109.9}
{"angle": "O7-C6-C3", "value_degrees": 114.7}
{"angle": "S8-C6-C3", "value_degrees": 113.5}
{"angle": "C6-S8-N9", "value_degrees": 102.7}
{"angle": "C6-S8-O10", "value_degrees": 108.1}